**Reaction thermochemistry (calculated, isolated molecules, 298.15 K, machine-learned potential, ±0.6 kcal/mol)**

{"reaction": "COc1cocc1SC + ClCl ⇌ COc1coc(Cl)c1SC + Cl", "reaction_enthalpy_kcal_per_mol": -26.7, "delta_g_kcal_per_mol": -26.3}
{"reaction": "COc1cocc1SC + ClCl ⇌ COc1c(SC)coc1Cl + Cl", "reaction_enthalpy_kcal_per_mol": -24.8, "delta_g_kcal_per_mol": -24.8}
{"reaction": "COc1cocc1SC + ClCl ⇌ CSc1cocc1OCCl + Cl", "reaction_enthalpy_kcal_per_mol": -30.0, "delta_g_kcal_per_mol": -29.3}
{"reaction": "COc1cocc1SC + ClCl ⇌ COc1cocc1SCCl + Cl", "reaction_enthalpy_kcal_per_mol": -27.5, "delta_g_kcal_per_mol": -26.6}
{"reaction": "CS(=O)(=O)c1ccoc1 + O[N+](=O)[O-] ⇌ CS(=O)(=O)c1cocc1[N+](=O)[O-] + O", "reaction_enthalpy_kcal_per_mol": -22.8, "delta_g_kcal_per_mol": -20.9}
{"reaction": "CS(=O)(=O)c1ccoc1 + ClCl ⇌ CS(=O)(=O)c1ccoc1Cl + Cl", "reaction_enthalpy_kcal_per_mol": -24.6, "delta_g_kcal_per_mol": -23.9}
{"reaction": "CS(=O)(=O)c1ccoc1 + ClCl ⇌ CS(=O)(=O)c1cocc1Cl + Cl", "reaction_enthalpy_kcal_per_mol": -24.3, "delta_g_kcal_per_mol": -23.6}
{"reaction": "CS(=O)(=O)c1ccoc1 + ClCl ⇌ O=S(=O)(CCl)c1ccoc1 + Cl", "reaction_enthalpy_kcal_per_mol": -23.2, "delta_g_kcal_per_mol": -22.6}
{"reaction": "CSc1ccoc1 + O[N+](=O)[O-] ⇌ CSc1ccoc1[N+](=O)[O-] + O", "reaction_enthalpy_kcal_per_mol": -23.8, "delta_g_kcal_per_mol": -22.0}
{"reaction": "CSc1ccoc1 + ClCl ⇌ CSc1ccoc1Cl + Cl", "reaction_enthalpy_kcal_per_mol": -26.4, "delta_g_kcal_per_mol": -25.8}
{"reaction": "CSc1ccoc1 + ClCl ⇌ CSc1coc(Cl)c1 + Cl", "reaction_enthalpy_kcal_per_mol": -26.4, "delta_g_kcal_per_mol": -26.0}
{"reaction": "CSc1ccoc1 + ClCl ⇌ ClCSc1ccoc1 + Cl", "reaction_enthalpy_kcal_per_mol": -27.3, "delta_g_kcal_per_mol": -26.5}
{"reaction": "CSc1cocc1Br + ClCl ⇌ CSc1c(Br)coc1Cl + Cl", "reaction_enthalpy_kcal_per_mol": -26.1, "delta_g_kcal_per_mol": -25.7}
{"reaction": "CSc1cocc1Br + ClCl ⇌ CSc1coc(Cl)c1Br + Cl", "reaction_enthalpy_kcal_per_mol": -26.1, "delta_g_kcal_per_mol": -25.6}
{"reaction": "CSc1cocc1Br + O[N+](=O)[O-] ⇌ CSc1c(Br)coc1[N+](=O)[O-] + O", "reaction_enthalpy_kcal_per_mol": -22.0, "delta_g_kcal_per_mol": -20.4}
{"reaction": "CSc1cocc1Br + OO ⇌ CS(=O)c1cocc1Br + O", "reaction_enthalpy_kcal_per_mol": -48.9, "delta_g_kcal_per_mol": -47.3}
{"reaction": "CSc1cocc1C#N + ClCl ⇌ N#Cc1cocc1SCCl + Cl", "reaction_enthalpy_kcal_per_mol": -26.7, "delta_g_kcal_per_mol": -25.9}
{"reaction": "CSc1cocc1C#N + ClCl ⇌ CSc1coc(Cl)c1C#N + Cl", "reaction_enthalpy_kcal_per_mol": -25.6, "delta_g_kcal_per_mol": -25.1}
{"reaction": "CSc1cocc1C#N + OO ⇌ CS(=O)c1cocc1C#N + O", "reaction_enthalpy_kcal_per_mol": -48.5, "delta_g_kcal_per_mol": -46.9}
{"reaction": "CSc1cocc1C#N + O[N+](=O)[O-] ⇌ CSc1coc([N+](=O)[O-])c1C#N + O", "reaction_enthalpy_kcal_per_mol": -20.0, "delta_g_kcal_per_mol": -18.7}
{"reaction": "CSc1cocc1CN + C ⇌ CN + CSc1cocc1C", "reaction_enthalpy_kcal_per_mol": 4.7, "delta_g_kcal_per_mol": 2.4}
{"reaction": "CSc1cocc1CN + O[N+](=O)[O-] ⇌ CSc1c(CN)coc1[N+](=O)[O-] + O", "reaction_enthalpy_kcal_per_mol": -24.0, "delta_g_kcal_per_mol": -22.6}
{"reaction": "CSc1cocc1CN + ClCl ⇌ CSc1coc(Cl)c1CN + Cl", "reaction_enthalpy_kcal_per_mol": -27.5, "delta_g_kcal_per_mol": -27.2}
{"reaction": "CSc1cocc1CN + O[N+](=O)[O-] ⇌ CSc1coc([N+](=O)[O-])c1CN + O", "reaction_enthalpy_kcal_per_mol": -26.7, "delta_g_kcal_per_mol": -25.2}